Computed proton affinities (isolated molecules, 298.15 K, ±0.5 kcal/mol)

**CN(C)C(O)C(=O)OCN**

ion formed: atom; proton affinity (kcal/mol)
C[NH+](C)C(O)C(=O)OCN: N; 227.0
CN(C)C(O)C(=O)OC[NH3+]: N; 209.7

**CN(C)C(O)C(=O)OCO**

C[NH+](C)C(O)C(=O)OCO: N; 224.5

**CN(C)C(O)C(=O)OCc1ccccc1**

C[NH+](C)C(O)C(=O)OCc1ccccc1: N; 229.1

**CN(C)COC(=O)C(O)C#N**

C[NH+](C)COC(=O)C(O)C#N: N; 215.0

**CN(C)COC(=O)C(O)C(=O)O**

C[NH+](C)COC(=O)C(O)C(=O)O: N; 221.9

**CN(C)COC(=O)C(O)C(C)(C)C**

C[NH+](C)COC(=O)C(O)C(C)(C)C: N; 223.3

**CN(C)COC(=O)C(O)C(F)(F)F**

C[NH+](C)COC(=O)C(O)C(F)(F)F: N; 216.7

**CN(C)COC(=O)C(O)C=O**

C[NH+](C)COC(=O)C(O)C=O: N; 222.4

**CN(C)COC(=O)C(O)CN**

C[NH+](C)COC(=O)C(O)CN: N; 229.6
CN(C)COC(=O)C(O)C[NH3+]: N; 226.7

**CN(C)COC(=O)C(O)CO**

C[NH+](C)COC(=O)C(O)CO: N; 224.8

**CN(C)COC(=O)C(O)Cl**

C[NH+](C)COC(=O)C(O)Cl: N; 218.7

**CN(C)COC(=O)C(O)S**

C[NH+](C)COC(=O)C(O)S: N; 220.3